Bond dissociation enthalpy by substituent (computed, isolated molecules, 298.15 K, from a machine-learned potential, ±1.8 kJ/mol)

substituent	molecule	product	bond dissociation enthalpy (kJ/mol)
diazomethyl	CC(C)C=[N+]=[N-]	[CH3] + C[CH]C=[N+]=[N-]	262.4
vinyl	C=CC(C)C	C=C[CH]C + [CH3]	309.5
ethynyl	C#CC(C)C	C#C[CH]C + [CH3]	326.0
formyl	CC(C)C=O	[CH3] + C[CH]C=O	331.1
acetyl	CC(=O)C(C)C	C[CH]C(C)=O + [CH3]	334.1
dimethylamino	CC(C)N(C)C	[CH3] + C[CH]N(C)C	337.3
azidocarbonyl	CC(C)C(=O)N=[N+]=[N-]	[CH3] + C[CH]C(=O)N=[N+]=[N-]	339.8
azido	CC(C)N=[N+]=[N-]	[CH3] + C[CH]N=[N+]=[N-]	341.2
cyano	CC(C)C#N	[CH3] + C[CH]C#N	342.1
carboxy	CC(C)C(=O)O	[CH3] + C[CH]C(=O)O	344.1
carbamoyl	CC(C)C(N)=O	[CH3] + C[CH]C(N)=O	346.2
peroxycarboxy	CC(C)C(=O)OO	[CH3] + C[CH]C(=O)OO	346.6
amino	CC(C)N	[CH3] + C[CH]N	347.9
mercapto	CC(C)S	[CH3] + C[CH]S	350.3
acetamido	CC(=O)NC(C)C	C[CH]NC(C)=O + [CH3]	350.9
nitroamino	CC(C)N[N+](=O)[O-]	[CH3] + C[CH]N[N+](=O)[O-]	354.2
methoxy	COC(C)C	C[CH]OC + [CH3]	359.0
dimethylphosphoryl	CC(C)P(C)(C)=O	[CH3] + C[CH]P(C)(C)=O	362.2
tert-butyl	CC(C)C(C)(C)C	[CH3] + C[CH]C(C)(C)C	362.4
hydroxy	CC(C)O	[CH3] + C[CH]O	363.0
cyclopropyl	CC(C)C1CC1	[CH3] + C[CH]C1CC1	363.7
isopropyl	CC(C)C(C)C	[CH3] + C[CH]C(C)C	364.7
nitro	CC(C)[N+](=O)[O-]	[CH3] + C[CH][N+](=O)[O-]	365.0
dimethoxyphosphoryl	COP(=O)(OC)C(C)C	C[CH]P(=O)(OC)OC + [CH3]	365.1
ethyl	CCC(C)C	C[CH]CC + [CH3]	367.7
phosphono	CC(C)P(=O)(O)O	[CH3] + C[CH]P(=O)(O)O	367.9
methyl	CC(C)C	[CH3] + C[CH]C	369.2
chloro	CC(C)Cl	[CH3] + C[CH]Cl	370.6
aminomethyl	CC(C)CN	[CH3] + C[CH]CN	371.3
H	CCC	[CH3] + [CH2]C	372.4
benzyl	CC(C)Cc1ccccc1	[CH3] + C[CH]Cc1ccccc1	372.6
bromo	CC(C)Br	[CH3] + C[CH]Br	374.6
acetoxy	CC(=O)OC(C)C	C[CH]OC(C)=O + [CH3]	375.0
methylsulfonyloxy	CC(C)OS(C)(=O)=O	[CH3] + C[CH]OS(C)(=O)=O	377.0
methylsulfonyl	CC(C)S(C)(=O)=O	[CH3] + C[CH]S(C)(=O)=O	378.2
phosphonooxy	CC(C)OP(=O)(O)O	[CH3] + C[CH]OP(=O)(O)O	379.0
dimethoxyphosphoryloxy	COP(=O)(OC)OC(C)C	C[CH]OP(=O)(OC)OC + [CH3]	380.1
trifluoromethyl	CC(C)C(F)(F)F	[CH3] + C[CH]C(F)(F)F	381.5
sulfooxy	CC(C)OS(=O)(=O)O	[CH3] + C[CH]OS(=O)(=O)O	383.8
fluoro	CC(C)F	[CH3] + C[CH]F	384.7